# Conformers of C/N=C(/N)CO (computed, isolated molecules, atoms numbered as in the SMILES, hydrogens last, ±0.1 kcal/mol)

conformer: shape | relative energy (kcal/mol)
1: N2-C3-N4-H10 15°; N2-C3-C5-O6 179°; C3-C5-O6-H14 -70° | 0.00
2: N2-C3-N4-H10 16°; N2-C3-C5-O6 -167°; C3-C5-O6-H14 -130° | 0.86
3: N2-C3-N4-H10 -15°; N2-C3-C5-O6 159°; C3-C5-O6-H14 -83° | 0.96
4: N2-C3-N4-H10 138°; N2-C3-C5-O6 110°; C3-C5-O6-H14 37° | 2.48
5: N2-C3-N4-H10 -12°; N2-C3-C5-O6 54°; C3-C5-O6-H14 48° | 2.92